## Calculated bond strengths (gas phase, 298.15 K, some bonds left out, machine-learned potential, ±2 kJ/mol)

### C(CCc1ccccc1)=NCc1ccccc1

bond	radicals formed	bond dissociation enthalpy (kJ/mol)
C-N	[N]=CCCc1ccccc1 + [CH2]c1ccccc1 (benzyl radical)	268
C-C	[CH2]C=NCc1ccccc1 + [CH2]c1ccccc1 (benzyl radical)	286
C-H	[CH](N=CCCc1ccccc1)c1ccccc1 + [H] (hydrogen atom)	331
C-H	[CH](C=NCc1ccccc1)Cc1ccccc1 + [H] (hydrogen atom)	368
C-H	[CH](CC=NCc1ccccc1)c1ccccc1 + [H] (hydrogen atom)	374
C-C	[CH2]N=CCCc1ccccc1 + [c]1ccccc1 (phenyl radical)	386
C-C	[CH]=NCc1ccccc1 + [CH2]Cc1ccccc1	388
C-H	[C](CCc1ccccc1)=NCc1ccccc1 + [H] (hydrogen atom)	405
C-C	[CH2]CC=NCc1ccccc1 + [c]1ccccc1 (phenyl radical)	437
C-H	[c]1ccccc1CCC=NCc1ccccc1 + [H] (hydrogen atom)	470
C-H	[c]1ccccc1CN=CCCc1ccccc1 + [H] (hydrogen atom)	470
C-H	[c]1cccc(CN=CCCc2ccccc2)c1 + [H] (hydrogen atom)	470
C-H	[c]1cccc(CCC=NCc2ccccc2)c1 + [H] (hydrogen atom)	471
C-H	[c]1ccc(CN=CCCc2ccccc2)cc1 + [H] (hydrogen atom)	471
C-H	[c]1ccc(CCC=NCc2ccccc2)cc1 + [H] (hydrogen atom)	472

### C=CC(C=O)c1ccc(C(F)(F)F)cc1

bond	radicals formed	bond dissociation enthalpy (kJ/mol)
C-C	C=C[CH]c1ccc(C(F)(F)F)cc1 + [CH]=O (formyl radical)	249
C-H	C=C[C](C=O)c1ccc(C(F)(F)F)cc1 + [H] (hydrogen atom)	315
C-C	C=C[CH]C=O + FC(F)(F)c1cc[c]cc1	341
C-C	[CH]=C (vinyl radical) + O=C[CH]c1ccc(C(F)(F)F)cc1	344
C-H	C=CC([C]=O)c1ccc(C(F)(F)F)cc1 + [H] (hydrogen atom)	374
C-H	C=[C]C(C=O)c1ccc(C(F)(F)F)cc1 + [H] (hydrogen atom)	453
C-C	C=CC(C=O)c1cc[c]cc1 + F[C](F)F	462
C-H	[CH]=CC(C=O)c1ccc(C(F)(F)F)cc1 + [H] (hydrogen atom)	467
C-H	C=CC(C=O)c1[c]cc(C(F)(F)F)cc1 + [H] (hydrogen atom)	475
C-H	C=CC(C=O)c1c[c]c(C(F)(F)F)cc1 + [H] (hydrogen atom)	478
C-F	C=CC(C=O)c1ccc([C](F)F)cc1 + [F] (fluorine atom)	498

### C#CC1CC(C(C)=O)CCC1=O

bond	radicals formed	bond dissociation enthalpy (kJ/mol)
C-C	C#CC1C[CH]CCC1=O + C[C]=O (acetyl radical)	344
C-H	C#C[C]1CC(C(C)=O)CCC1=O + [H] (hydrogen atom)	347
C-C	C#CC1CC([C]=O)CCC1=O + [CH3] (methyl radical)	354
C-H	C#CC1C[C](C(C)=O)CCC1=O + [H] (hydrogen atom)	374
C-H	C#CC1CC(C(C)=O)C[CH]C1=O + [H] (hydrogen atom)	387
C-H	C#CC1CC(C([CH2])=O)CCC1=O + [H] (hydrogen atom)	401
C-H	C#CC1CC(C(C)=O)[CH]CC1=O + [H] (hydrogen atom)	415
C-H	C#CC1[CH]C(C(C)=O)CCC1=O + [H] (hydrogen atom)	416
C-C	[C]#C + CC(=O)C1C[CH]C(=O)CC1	486
C-H	[C]#CC1CC(C(C)=O)CCC1=O + [H] (hydrogen atom)	557

### CC(=O)C1CCC(C(F)(F)F)CC1

bond	radicals formed	bond dissociation enthalpy (kJ/mol)
C-C	C[C]=O (acetyl radical) + FC(F)(F)C1CC[CH]CC1	344
C-C	[CH3] (methyl radical) + O=[C]C1CCC(C(F)(F)F)CC1	353
C-H	CC(=O)[C]1CCC(C(F)(F)F)CC1 + [H] (hydrogen atom)	374
C-H	[CH2]C(=O)C1CCC(C(F)(F)F)CC1 + [H] (hydrogen atom)	402
C-H	CC(=O)C1[CH]CC(C(F)(F)F)CC1 + [H] (hydrogen atom)	416
C-H	CC(=O)C1C[CH]C(C(F)(F)F)CC1 + [H] (hydrogen atom)	418
C-H	CC(=O)C1CC[C](C(F)(F)F)CC1 + [H] (hydrogen atom)	418
C-C	CC(=O)C1CC[CH]CC1 + F[C](F)F	423
C-F	CC(=O)C1CCC([C](F)F)CC1 + [F] (fluorine atom)	535

### CP(C)c1ccc(Br)[nH]1

bond	radicals formed	bond dissociation enthalpy (kJ/mol)
C-P	[CH3] (methyl radical) + C[P]c1ccc(Br)[nH]1	288
C-Br	CP(C)c1cc[c][nH]1 + [Br] (bromine atom)	363
N-H	CP(C)C1=CC=C(Br)[N]1 + [H] (hydrogen atom)	366
C-P	C[P]C + Brc1cc[c][nH]1	398
C-H	[CH2]P(C)c1ccc(Br)[nH]1 + [H] (hydrogen atom)	405
C-H	CP(C)c1[c]cc(Br)[nH]1 + [H] (hydrogen atom)	497
C-H	CP(C)c1c[c]c(Br)[nH]1 + [H] (hydrogen atom)	502

### C=CC(OCC=CC#CC)S(C)(=O)=O

bond	radicals formed	bond dissociation enthalpy (kJ/mol)
C-S	C=C[CH]OCC=CC#CC + C[S](=O)=O	226
C-S	C=CC(OCC=CC#CC)[S](=O)=O + [CH3] (methyl radical)	296
C-O	C=C[CH]S(C)(=O)=O + CC#CC=CC[O]	311
C-H	C=CC(O[CH]C=CC#CC)S(C)(=O)=O + [H] (hydrogen atom)	331
C-H	C=C[C](OCC=CC#CC)S(C)(=O)=O + [H] (hydrogen atom)	355
C-H	[CH2]C#CC=CCOC(C=C)S(C)(=O)=O + [H] (hydrogen atom)	367
C-C	[CH]=C (vinyl radical) + CC#CC=CCO[CH]S(C)(=O)=O	416
C-H	C=CC(OCC=[C]C#CC)S(C)(=O)=O + [H] (hydrogen atom)	429
C-C	[CH2]OC(C=C)S(C)(=O)=O + [CH]=CC#CC	430
C-H	[CH2]S(=O)(=O)C(C=C)OCC=CC#CC + [H] (hydrogen atom)	438
C-H	C=[C]C(OCC=CC#CC)S(C)(=O)=O + [H] (hydrogen atom)	462
C-H	C=CC(OC[C]=CC#CC)S(C)(=O)=O + [H] (hydrogen atom)	465
C-H	[CH]=CC(OCC=CC#CC)S(C)(=O)=O + [H] (hydrogen atom)	470
C-C	[C]#CC=CCOC(C=C)S(C)(=O)=O + [CH3] (methyl radical)	520
C-C	[CH]=CCOC(C=C)S(C)(=O)=O + [C]#CC	581